Vibrations of C[Si](C)(C)/C=C\C(=O)O, C6H12O2Si, computed (isolated molecules, harmonic):

Frequencies (harmonic, cm-1): 40, 88, 114, 134, 138, 161, 169, 181, 214, 218, 221, 330, 348, 536, 582, 587, 667, 672, 685, 691, 706, 710, 782, 784, 841, 869, 873, 878, 917, 1023, 1166, 1206, 1283, 1285, 1294, 1332, 1423, 1455, 1463, 1466, 1466, 1475, 1484, 1646, 1793, 3024, 3032, 3032, 3105, 3106, 3107, 3109, 3110, 3144, 3144, 3182, 3774
Zero-point energy: 4.604 eV
Entropy at 298.15 K (vibrations below 60 cm^-1 counted as 60): 453.6 J/(mol K)
Rotational constants (GHz): 2.442, 0.805, 0.752